Tautomeric equilibria (computed, gas phase, 298.15 K, from a machine-learned potential, ±2 kJ/mol):

tautomer A,tautomer B,ΔH (A to B) (kJ/mol),ΔG (A to B) (kJ/mol),B at equilibrium (%)
COC(=O)c1cc(Br)[nH]n1,COC(O)=C1C=C(Br)N=N1,116.0,117.2,<1
COC(=O)c1cc(Br)[nH]n1,COC(=O)c1cc(Br)n[nH]1,-13.3,-13.3,>99
COC(=O)c1cc(Br)[nH]n1,COC(=O)C1C=C(Br)N=N1,123.6,122.3,<1
COC(=O)c1cc(C(=O)O)[nH]n1,COC(=O)C1C=C(C(=O)O)N=N1,143.7,142.6,<1
COC(=O)c1cc(C(=O)O)[nH]n1,COC(=O)c1cc(C(=O)O)n[nH]1,-3.3,-3.1,78
COC(=O)c1cc(C(=O)O)[nH]n1,COC(=O)C1=CC(=C(O)O)N=N1,131.6,132.6,<1
COC(=O)c1cc(C(=O)O)[nH]n1,COC(O)=C1C=C(C(=O)O)N=N1,120.1,121.9,<1